Calculated heats of reaction (gas phase, 298.15 K, ±0.4 to 0.8 kcal/mol):

reaction: type, heat of reaction (kcal/mol)
CC (ethane) + COC=N ⇌ COC(C)=N + C (methane): reverse of the exchange of groups with methane, -8.5
CC(=N)OCCl + Cl (hydrogen chloride) ⇌ COC(C)=N + ClCl (chlorine): reverse of the chlorination of a saturated carbon, 27.8
COC(=N)CCl + Cl (hydrogen chloride) ⇌ COC(C)=N + ClCl (chlorine): reverse of the chlorination of a saturated carbon, 26.0
COC(C)N ⇌ COC(C)=N + [H][H] (hydrogen): reverse of the hydrogenation of the C=N bond, 12.1
COCC(=N)C(Cl)C(C)(C)C + Cl (hydrogen chloride) ⇌ COCC(=N)CC(C)(C)C + ClCl (chlorine): reverse of the chlorination of a saturated carbon, 28.7
CC(C)(C)CC=N + CCOC ⇌ COCC(=N)CC(C)(C)C + C (methane): reverse of the exchange of groups with methane, -6.8
COCC(N)CC(C)(C)C ⇌ COCC(=N)CC(C)(C)C + [H][H] (hydrogen): reverse of the hydrogenation of the C=N bond, 20.0
COC(Cl)C(=N)CC(C)(C)C + Cl (hydrogen chloride) ⇌ COCC(=N)CC(C)(C)C + ClCl (chlorine): reverse of the chlorination of a saturated carbon, 32.3
CCCCO (1-butanol) + COCC=N ⇌ COCC(=N)CCCO + C (methane): reverse of the exchange of groups with methane, -11.5
COCC(=N)CCC(O)Cl + Cl (hydrogen chloride) ⇌ COCC(=N)CCCO + ClCl (chlorine): reverse of the chlorination of a saturated carbon, 37.4
COCC(N)CCCO ⇌ COCC(=N)CCCO + [H][H] (hydrogen): reverse of the hydrogenation of the C=N bond, 17.8
COCC(=N)CC(Cl)CO + Cl (hydrogen chloride) ⇌ COCC(=N)CCCO + ClCl (chlorine): reverse of the chlorination of a saturated carbon, 29.7
COCC(=N)C(Cl)OC(F)(F)F + Cl (hydrogen chloride) ⇌ COCC(=N)COC(F)(F)F + ClCl (chlorine): reverse of the chlorination of a saturated carbon, 27.5
CC(=N)COC(F)(F)F + COC (dimethyl ether) ⇌ COCC(=N)COC(F)(F)F + C (methane): reverse of the exchange of groups with methane, -4.1
N=C(COCCl)COC(F)(F)F + Cl (hydrogen chloride) ⇌ COCC(=N)COC(F)(F)F + ClCl (chlorine): reverse of the chlorination of a saturated carbon, 31.4
CCOC(F)(F)F + COCC=N ⇌ COCC(=N)COC(F)(F)F + C (methane): reverse of the exchange of groups with methane, -5.1
COCC(=N)SCCl + Cl (hydrogen chloride) ⇌ COCC(=N)SC + ClCl (chlorine): reverse of the chlorination of a saturated carbon, 24.3
CSC(=N)COCCl + Cl (hydrogen chloride) ⇌ COCC(=N)SC + ClCl (chlorine): reverse of the chlorination of a saturated carbon, 31.4
COCC(N)SC ⇌ COCC(=N)SC + [H][H] (hydrogen): reverse of the hydrogenation of the C=N bond, 17.8
COC (dimethyl ether) + CSC(C)=N ⇌ COCC(=N)SC + C (methane): reverse of the exchange of groups with methane, -4.3
CC(=N)COCCl + Cl (hydrogen chloride) ⇌ COCC(C)=N + ClCl (chlorine): reverse of the chlorination of a saturated carbon, 31.6
CC=N + CCOC ⇌ COCC(C)=N + C (methane): reverse of the exchange of groups with methane, -7.6
COCC(=N)CCl + Cl (hydrogen chloride) ⇌ COCC(C)=N + ClCl (chlorine): reverse of the chlorination of a saturated carbon, 26.1
COCC(C)N ⇌ COCC(C)=N + [H][H] (hydrogen): reverse of the hydrogenation of the C=N bond, 21.4
COCCC(N)[SiH3] ⇌ COCCC(=N)[SiH3] + [H][H] (hydrogen): reverse of the hydrogenation of the C=N bond, 20.7
CCCOC + N=C[SiH3] ⇌ COCCC(=N)[SiH3] + C (methane): reverse of the exchange of groups with methane, -9.9
CCC(=N)[SiH3] + COC (dimethyl ether) ⇌ COCCC(=N)[SiH3] + C (methane): reverse of the exchange of groups with methane, -7.6
COCC(Cl)C(=N)[SiH3] + Cl (hydrogen chloride) ⇌ COCCC(=N)[SiH3] + ClCl (chlorine): reverse of the chlorination of a saturated carbon, 28.3
COCCC(=N)c1ccc([N+](=O)[O-])s1 + O (water) ⇌ COCCC(=N)c1cccs1 + O[N+](=O)[O-] (nitric acid): reverse of the nitration of the aromatic ring with nitric acid, 26.4
COCCC(=N)c1cc([N+](=O)[O-])cs1 + O (water) ⇌ COCCC(=N)c1cccs1 + O[N+](=O)[O-] (nitric acid): reverse of the nitration of the aromatic ring with nitric acid, 30.1
COCCC(=N)c1sccc1Cl + Cl (hydrogen chloride) ⇌ COCCC(=N)c1cccs1 + ClCl (chlorine): reverse of the chlorination of the aromatic ring, 26.6
CC(=N)c1cccs1 + CCOC ⇌ COCCC(=N)c1cccs1 + C (methane): reverse of the exchange of groups with methane, -1.4